Reaction enthalpies from bond strengths, computed (gas phase, 298.15 K, bond dissociation enthalpies in kJ/mol, from a machine-learned potential, ±2 kJ/mol)

CC(=O)c1c(N)nn(B(O)O)c1C=O + C (methane) → CC (ethane) + Nc1nn(B(O)O)c(C=O)c1C=O: ΔH 27.8 kJ/mol
  broken: C-C in CC(=O)c1c(N)nn(B(O)O)c1C=O 352.4, C-H in C (methane) 438.0
  formed: C-C in CC (ethane) 376.5, C-H in Nc1nn(B(O)O)c(C=O)c1C=O 386.1

CC(C)(C)c1ccc2cccc(S(C)(=O)=O)c2c1 + Cl (hydrogen chloride) → CC(C)(C)c1ccc2c(Cl)ccc(S(C)(=O)=O)c2c1 + [H][H] (hydrogen): ΔH 63.9 kJ/mol
  broken: C-H in CC(C)(C)c1ccc2cccc(S(C)(=O)=O)c2c1 473.1, Cl-H in Cl (hydrogen chloride) 431.1
  formed: C-Cl in CC(C)(C)c1ccc2c(Cl)ccc(S(C)(=O)=O)c2c1 404.9, H-H in [H][H] (hydrogen) 435.4

O=CC(CCCl)C(F)(F)F + CCl (chloromethane) → C (methane) + O=CC(Cl)(CCCl)C(F)(F)F: ΔH 3.5 kJ/mol
  broken: H-C in O=CC(CCCl)C(F)(F)F 390.7, C-Cl in CCl (chloromethane) 349.7
  formed: H-C in C (methane) 438.0, C-Cl in O=CC(Cl)(CCCl)C(F)(F)F 298.9

NC(=O)CC(=O)CCl + BrBr (bromine) → NC(=O)CBr + O=C(Br)CCl: ΔH -32.4 kJ/mol
  broken: C-C in NC(=O)CC(=O)CCl 335.3, Br-Br in BrBr (bromine) 192.5
  formed: C-Br in NC(=O)CBr 277.2, C-Br in O=C(Br)CCl 283.0